Enthalpies of isomers of C5H10F3NO2, calculated (gas phase, 298.15 K, from a machine-learned potential, ±0.02 eV):

isomer,ΔH relative to the lowest isomer listed (eV)
CN(C)[C@H](O)COC(F)(F)F,0.177
CN(C)C[C@H](O)OC(F)(F)F,0.000